## Calculated electron affinities of radicals (gas phase, 298.15 K, ±0.5 kcal/mol)

| radical | anion | electron affinity (kcal/mol) |
| --- | --- | --- |
| [O]C(=CC(F)F)Cc1cccs1 | [O-]C(=CC(F)F)Cc1cccs1 | 66.0 |
| [O]C(=CC(F)(F)F)Cc1ccccc1 | [O-]C(=CC(F)(F)F)Cc1ccccc1 | 67.7 |
| [O]C(=CC(F)(F)F)C[SiH3] | [O-]C(=CC(F)(F)F)C[SiH3] | 69.2 |